## Conformers (computed, isolated molecules, atoms numbered as in the SMILES, hydrogens last, ±0.004 eV)

### C#CCc1nccc(NC(C)=O)n1

conformer: shape, energy above the lowest (eV)
1: C2-C3-C4-N5 97°; C7-C8-N9-C10 2°; C8-N9-C10-C11 178°, 0.000
2: C2-C3-C4-N5 3°; C7-C8-N9-C10 0°; C8-N9-C10-C11 -178°, 0.041
3: C2-C3-C4-N5 141°; C7-C8-N9-C10 -175°; C8-N9-C10-C11 -1°, 0.130
4: C2-C3-C4-N5 93°; C7-C8-N9-C10 1°; C8-N9-C10-C11 0°, 0.197

### C=C(C)C[C@@H](CO)Oc1ccccc1

1: C1-C2-C4-C5 -113°; C2-C4-C5-C6 72°; C4-C5-C6-O7 -178°; C5-C6-O7-H25 -55°; C4-C5-O8-C9 78°, 0.000
2: C1-C2-C4-C5 4°; C2-C4-C5-C6 81°; C4-C5-C6-O7 -176°; C5-C6-O7-H25 -55°; C4-C5-O8-C9 78°, 0.023
3: C1-C2-C4-C5 112°; C2-C4-C5-C6 -50°; C4-C5-C6-O7 -174°; C5-C6-O7-H25 -55°; C4-C5-O8-C9 75°, 0.024
4: C1-C2-C4-C5 120°; C2-C4-C5-C6 -178°; C4-C5-C6-O7 179°; C5-C6-O7-H25 -59°; C4-C5-O8-C9 109°, 0.027
5: C1-C2-C4-C5 77°; C2-C4-C5-C6 66°; C4-C5-C6-O7 179°; C5-C6-O7-H25 -52°; C4-C5-O8-C9 79°, 0.049